## Conformers, computed (gas phase, atoms numbered as in the SMILES, hydrogens last, ±0.1 kcal/mol)

### CO[C@H](Cc1cccnc1)c1cnco1

| conformer | shape | energy above the lowest (kcal/mol) |
| --- | --- | --- |
| 1 | C1-O2-C3-C4 -173°; O2-C3-C4-C5 176°; C3-C4-C5-C6 -84°; O2-C3-C11-C12 -115° | 0.00 |
| 2 | C1-O2-C3-C4 -167°; O2-C3-C4-C5 66°; C3-C4-C5-C6 -80°; O2-C3-C11-C12 -113° | 0.07 |
| 3 | C1-O2-C3-C4 -159°; O2-C3-C4-C5 68°; C3-C4-C5-C6 -81°; O2-C3-C11-C12 18° | 0.39 |
| 4 | C1-O2-C3-C4 -162°; O2-C3-C4-C5 -60°; C3-C4-C5-C6 -90°; O2-C3-C11-C12 22° | 0.66 |
| 5 | C1-O2-C3-C4 -173°; O2-C3-C4-C5 -68°; C3-C4-C5-C6 77°; O2-C3-C11-C12 -133° | 0.90 |

### CO[C@H](Cc1cnc(P(C)C)c(F)c1)NC(=O)c1nnc(NN)[nH]1

| conformer | shape | energy above the lowest (kcal/mol) |
| --- | --- | --- |
| 1 | C1-O2-C3-C4 -169°; O2-C3-C4-C5 63°; C3-C4-C5-C6 98°; N7-C8-P9-C10 -59°; O2-C3-N15-C16 -105° | 0.00 |
| 2 | C1-O2-C3-C4 -171°; O2-C3-C4-C5 71°; C3-C4-C5-C6 -11°; N7-C8-P9-C10 16°; O2-C3-N15-C16 -104° | 0.26 |
| 3 | C1-O2-C3-C4 -171°; O2-C3-C4-C5 174°; C3-C4-C5-C6 95°; N7-C8-P9-C10 -130°; O2-C3-N15-C16 -115° | 1.03 |
| 4 | C1-O2-C3-C4 -85°; O2-C3-C4-C5 174°; C3-C4-C5-C6 97°; N7-C8-P9-C10 -118°; O2-C3-N15-C16 -103° | 1.07 |
| 5 | C1-O2-C3-C4 -169°; O2-C3-C4-C5 -65°; C3-C4-C5-C6 -104°; N7-C8-P9-C10 -16°; O2-C3-N15-C16 -101° | 1.94 |

### CO[C@H](Cc1cnncn1)n1nnc([N+](=O)[O-])n1

| conformer | shape | energy above the lowest (kcal/mol) |
| --- | --- | --- |
| 1 | C1-O2-C3-C4 -168°; O2-C3-C4-C5 -180°; C3-C4-C5-C6 119°; O2-C3-N11-N12 -99°; N13-C14-N15-O16 -175° | 0.00 |
| 2 | C1-O2-C3-C4 -168°; O2-C3-C4-C5 65°; C3-C4-C5-C6 -122°; O2-C3-N11-N12 -104°; N13-C14-N15-O16 -172° | 0.23 |
| 3 | C1-O2-C3-C4 -166°; O2-C3-C4-C5 -179°; C3-C4-C5-C6 149°; O2-C3-N11-N12 87°; N13-C14-N15-O16 -174° | 0.74 |
| 4 | C1-O2-C3-C4 -165°; O2-C3-C4-C5 65°; C3-C4-C5-C6 -122°; O2-C3-N11-N12 82°; N13-C14-N15-O16 -174° | 0.80 |
| 5 | C1-O2-C3-C4 -171°; O2-C3-C4-C5 -62°; C3-C4-C5-C6 86°; O2-C3-N11-N12 31°; N13-C14-N15-O16 1° | 2.11 |

### CO[C@H](Cc1cnon1)c1onnc1C(F)(F)F

| conformer | shape | energy above the lowest (kcal/mol) |
| --- | --- | --- |
| 1 | C1-O2-C3-C4 -166°; O2-C3-C4-C5 64°; C3-C4-C5-C6 -69°; O2-C3-C10-O11 70°; N13-C14-C15-F16 180° | 0.00 |
| 2 | C1-O2-C3-C4 -163°; O2-C3-C4-C5 62°; C3-C4-C5-C6 -73°; O2-C3-C10-O11 -147°; N13-C14-C15-F16 -137° | 0.10 |
| 3 | C1-O2-C3-C4 -155°; O2-C3-C4-C5 -56°; C3-C4-C5-C6 78°; O2-C3-C10-O11 -161°; N13-C14-C15-F16 -127° | 0.95 |

### COC(Cc1nncs1)(OC)[C@H]1CCOc2c(cnnc2F)N1

| conformer | shape | energy above the lowest (kcal/mol) |
| --- | --- | --- |
| 1 | C1-O2-C3-C4 -54°; O2-C3-C4-C5 -171°; C3-C4-C5-N6 112°; O2-C3-O10-C11 54°; O2-C3-C12-C13 71°; hydrogen bond N23-H···O10 2.20 Å | 0.00 |
| 2 | C1-O2-C3-C4 59°; O2-C3-C4-C5 -72°; C3-C4-C5-N6 125°; O2-C3-O10-C11 -54°; O2-C3-C12-C13 176° | 1.22 |
| 3 | C1-O2-C3-C4 -64°; O2-C3-C4-C5 -52°; C3-C4-C5-N6 -126°; O2-C3-O10-C11 58°; O2-C3-C12-C13 62°; hydrogen bond N23-H···O10 2.20 Å | 1.40 |
| 4 | C1-O2-C3-C4 -55°; O2-C3-C4-C5 -59°; C3-C4-C5-N6 80°; O2-C3-O10-C11 52°; O2-C3-C12-C13 -167°; hydrogen bond N23-H···O2 2.03 Å | 1.55 |
| 5 | C1-O2-C3-C4 174°; O2-C3-C4-C5 -44°; C3-C4-C5-N6 -127°; O2-C3-O10-C11 61°; O2-C3-C12-C13 -40°; hydrogen bond N23-H···O10 2.01 Å | 2.33 |

### CO[C@H](Cc1nnon1)[Si](C)(C)C

| conformer | shape | energy above the lowest (kcal/mol) |
| --- | --- | --- |
| 1 | C1-O2-C3-C4 -67°; O2-C3-C4-C5 -57°; C3-C4-C5-N6 79°; O2-C3-Si10-C11 169° | 0.00 |
| 2 | C1-O2-C3-C4 -66°; O2-C3-C4-C5 -56°; C3-C4-C5-N6 -88°; O2-C3-Si10-C11 168° | 0.22 |
| 3 | C1-O2-C3-C4 -128°; O2-C3-C4-C5 61°; C3-C4-C5-N6 59°; O2-C3-Si10-C11 -56° | 0.41 |
| 4 | C1-O2-C3-C4 -113°; O2-C3-C4-C5 60°; C3-C4-C5-N6 -92°; O2-C3-Si10-C11 -180° | 1.24 |
| 5 | C1-O2-C3-C4 68°; O2-C3-C4-C5 50°; C3-C4-C5-N6 -90°; O2-C3-Si10-C11 -154° | 2.62 |